# Computed acidities (isolated molecules, 298.15 K, ±0.02 eV)

## COc1cc(N)n[nH]1

| ion formed | atom | deprotonation enthalpy (eV) |
| --- | --- | --- |
| COc1cc(N)n[n-]1 | N | 15.278 |
| COc1cc([NH-])n[nH]1 | N | 16.199 |

## SN1CCC(Cl)CC1

| ion formed | atom | deprotonation enthalpy (eV) |
| --- | --- | --- |
| [S-]N1CCC(Cl)CC1 | S | 15.081 |

## CC(=O)CC=C=CCN

| ion formed | atom | deprotonation enthalpy (eV) |
| --- | --- | --- |
| CC(=O)[CH-]C=C=CCN | C | 15.169 |
| [CH2-]C(=O)CC=C=CCN | C | 15.514 |
| CC(=O)CC=C=CC[NH-] | N | 16.618 |

## CC(=O)NCS(C)=O

| ion formed | atom | deprotonation enthalpy (eV) |
| --- | --- | --- |
| CC(=O)[N-]CS(C)=O | N | 15.035 |
| [CH2-]C(=O)NCS(C)=O | C | 15.813 |
| [CH2-]S(=O)CNC(C)=O | C | 15.830 |
| CC(=O)N[CH-]S(C)=O | C | 15.880 |

## O=CC1CC(F)OC1=O

| ion formed | atom | deprotonation enthalpy (eV) |
| --- | --- | --- |
| O=C[C-]1CC(F)OC1=O | C | 14.267 |

## C1NC2CCSC2O1

| ion formed | atom | deprotonation enthalpy (eV) |
| --- | --- | --- |
| C1[N-]C2CCSC2O1 | N | 16.039 |

## CP(C)COS(C)(=O)=O

| ion formed | atom | deprotonation enthalpy (eV) |
| --- | --- | --- |
| [CH2-]S(=O)(=O)OCP(C)C | C | 15.589 |

## C=CNC(C=C)CO

| ion formed | atom | deprotonation enthalpy (eV) |
| --- | --- | --- |
| C=C[N-]C(C=C)CO | N | 15.598 |
| C=CNC(C=C)C[O-] | O | 15.763 |